Calculated conformers of C=CC[C@@H](c1ccccc1)C(F)F (isolated molecules, atoms numbered as in the SMILES, hydrogens last, ±0.4 kJ/mol)

conformer: shape, ΔE (kJ/mol)
- 1: C1-C2-C3-C4 117°; C2-C3-C4-C5 62°; C3-C4-C5-C6 61°; C3-C4-C11-F12 64°, 0.0
- 2: C1-C2-C3-C4 -116°; C2-C3-C4-C5 66°; C3-C4-C5-C6 61°; C3-C4-C11-F12 64°, 0.7
- 3: C1-C2-C3-C4 118°; C2-C3-C4-C5 172°; C3-C4-C5-C6 -127°; C3-C4-C11-F12 -64°, 3.4
- 4: C1-C2-C3-C4 120°; C2-C3-C4-C5 61°; C3-C4-C5-C6 56°; C3-C4-C11-F12 179°, 3.5
- 5: C1-C2-C3-C4 4°; C2-C3-C4-C5 69°; C3-C4-C5-C6 -133°; C3-C4-C11-F12 63°, 3.9